Computed tautomers (gas phase, 298.15 K, ±0.018 eV):

| tautomer A | tautomer B | ΔH (A to B) (eV) | ΔG (A to B) (eV) |
| --- | --- | --- | --- |
| COCC(C)CC(C)=O | C=C(O)CC(C)COC | 0.461 | 0.495 |
| COCC(C)CC(C)=O | COCC(C)C=C(C)O | 0.343 | 0.342 |
| CSCC(C)CC(N)=O | CSCC(C)C=C(N)O | 1.075 | 1.055 |
| CSCC(C)CC(N)=O | CSCC(C)CC(=N)O | 0.559 | 0.548 |
| C#CCC(N)CC=O | C#CCC(N)C=CO | 0.201 | 0.230 |